Tautomers, calculated (gas phase, 298.15 K, machine-learned potential, ±0.4 kcal/mol):

| tautomer A | tautomer B | ΔH (A to B) (kcal/mol) | ΔG (A to B) (kcal/mol) | B at equilibrium (%) |
| --- | --- | --- | --- | --- |
| C#CCC1CCCC1=O | C#CCC1CCC=C1O | 11.1 | 11.6 | <1 |
| C#CCC1CCCC1=O | C#CCC1=C(O)CCC1 | 12.0 | 11.8 | <1 |
| NC(=O)CC(=O)C(O)S | N=C(O)CC(O)C(O)=S | 10.0 | 11.8 | <1 |
| NC(=O)CC(=O)C(O)S | NC(O)=CC(O)=C(O)S | 22.2 | 22.8 | <1 |
| NC(=O)CC(=O)C(O)S | NC(=O)CC(O)C(=O)S | -8.8 | -7.7 | >99 |
| NC(=O)CC(=O)C(O)S | NC(O)=CC(O)C(O)=S | 21.5 | 22.5 | <1 |
| CCNC(=O)NCc1ccccc1 | CCN=C(O)NCc1ccccc1 | 16.9 | 16.6 | <1 |
| CCNC(=O)NCc1ccccc1 | CCNC(O)=NCc1ccccc1 | 16.6 | 16.8 | <1 |
| CS(=O)(=O)CNC(=O)NCC(F)(F)F | CS(=O)(=O)CNC(O)=NCC(F)(F)F | 17.2 | 18.1 | <1 |
| CS(=O)(=O)CNC(=O)NCC(F)(F)F | CS(=O)(=O)CN=C(O)NCC(F)(F)F | 11.3 | 12.3 | <1 |
| CC(=O)OCS(=O)(=O)NCF | C=C(O)OCS(=O)(=O)NCF | 28.3 | 28.6 | <1 |